Calculated positions (Å) and forces (eV/Å, ±0.009), distorted molecules. Atoms in the order of the SMILES, hydrogens last

CO[C@@H](C=O)Cc1ccc(N)cc1:

Energy above the relaxed shape: 0.143 eV

C1: at (-1.672, -2.312, -1.627); force (-0.009, 0.013, -0.024)
O2: at (-1.436, -1.723, -0.365); force (0.015, -0.098, 0.074)
C3: at (-1.981, -0.428, -0.274); force (-0.690, -1.717, 2.777)
C4: at (-3.483, -0.503, -0.076); force (-0.002, -0.076, 0.099)
O5: at (-4.242, 0.391, -0.356); force (0.005, 0.020, -0.019)
C6: at (-1.350, 0.272, 0.928); force (-0.015, 0.008, 0.088)
C7: at (0.114, 0.542, 0.725); force (0.008, 0.031, -0.023)
C8: at (0.547, 1.766, 0.219); force (-0.017, -0.019, 0.006)
C9: at (1.894, 2.020, -0.007); force (0.022, -0.013, 0.001)
C10: at (2.851, 1.045, 0.274); force (-0.015, -0.011, 0.002)
N11: at (4.204, 1.272, -0.003); force (-0.026, -0.014, -0.001)
C12: at (2.425, -0.185, 0.779); force (-0.005, 0.037, -0.008)
C13: at (1.076, -0.428, 1.000); force (0.011, -0.007, -0.003)
H14: at (-2.743, -2.387, -1.845); force (0.013, -0.004, 0.001)
H15: at (-1.246, -3.311, -1.599); force (-0.002, 0.010, -0.009)
H16: at (-1.193, -1.733, -2.421); force (-0.001, -0.013, -0.006)
H17: at (-1.795, 0.104, -1.111); force (0.683, 1.871, -2.962)
H18: at (-3.838, -1.443, 0.389); force (-0.010, 0.002, -0.009)
H19: at (-1.886, 1.209, 1.090); force (0.009, -0.018, -0.008)
H20: at (-1.506, -0.358, 1.805); force (-0.003, 0.002, 0.012)
H21: at (-0.179, 2.540, 0.000); force (0.001, 0.000, 0.000)
H22: at (2.206, 2.978, -0.401); force (-0.003, 0.004, 0.000)
H23: at (4.832, 0.726, 0.562); force (0.014, -0.010, 0.004)
H24: at (4.465, 2.243, 0.006); force (0.007, 0.021, 0.000)
H25: at (3.155, -0.953, 0.997); force (0.014, -0.016, 0.004)
H26: at (0.765, -1.390, 1.384); force (-0.004, -0.002, 0.004)

CC#C[C@H]1C=C[C@@H]([Si](C)(C)C)C=C1:

Energy above the relaxed shape: 1.797 eV

C1: at (-4.327, 0.749, 0.526); force (-3.522, -2.943, -0.436)
C2: at (-3.283, -0.236, 0.393); force (1.247, -1.484, -0.106)
C3: at (-2.399, -1.070, 0.276); force (-0.782, 0.630, 0.124)
C4: at (-1.327, -2.085, 0.154); force (0.739, 1.722, 0.602)
C5: at (-0.588, -1.965, -1.097); force (-3.202, -1.080, -4.541)
C6: at (0.599, -1.510, -1.345); force (1.702, 0.918, 2.586)
C7: at (1.431, -1.070, -0.175); force (1.513, 1.085, -0.434)
Si8: at (1.740, 0.888, -0.225); force (-4.521, -1.760, 1.513)
C9: at (-0.084, 1.605, -0.055); force (4.586, 1.946, -0.723)
C10: at (2.734, 1.365, 1.203); force (0.448, 0.903, 0.323)
C11: at (2.425, 1.355, -1.768); force (1.296, 1.935, -3.874)
C12: at (0.918, -1.515, 1.174); force (-2.990, -0.585, -3.698)
C13: at (-0.353, -1.997, 1.273); force (0.878, 0.607, 2.847)
H14: at (-5.268, 0.446, -0.147); force (2.111, 0.696, 1.051)
H15: at (-3.973, 1.662, 0.218); force (0.472, 2.361, -0.374)
H16: at (-4.793, 0.718, 1.527); force (0.635, 0.451, -0.268)
H17: at (-1.757, -3.029, 0.181); force (-1.093, -1.808, 0.094)
H18: at (-1.172, -2.230, -2.069); force (0.662, 0.250, 1.852)
H19: at (0.992, -1.427, -2.315); force (0.376, 0.012, -1.074)
H20: at (2.478, -1.389, -0.366); force (-0.279, -0.296, 0.391)
H21: at (0.025, 2.694, 0.009); force (0.025, 0.138, -0.385)
H22: at (-0.460, 1.396, 0.851); force (-1.428, -1.321, 3.294)
H23: at (-0.761, 1.388, -0.784); force (-1.650, -0.815, -2.125)
H24: at (3.681, 0.885, 1.154); force (1.020, -0.501, -0.078)
H25: at (2.946, 2.435, 1.187); force (-0.096, 0.062, 0.091)
H26: at (2.321, 1.107, 2.158); force (-0.461, -0.071, 0.435)
H27: at (2.622, 2.497, -1.857); force (-0.303, -1.826, 0.281)
H28: at (1.767, 1.113, -2.672); force (0.703, 0.223, 1.319)
H29: at (3.395, 0.859, -1.970); force (-0.362, 0.274, 0.100)
H30: at (1.566, -1.413, 1.944); force (1.566, 0.115, 2.513)
H31: at (-0.780, -2.230, 2.298); force (0.709, 0.163, -1.299)